Calculated heats of reaction (isolated molecules, 298.15 K, machine-learned potential, ±0.7 kcal/mol):

reaction: type; reaction enthalpy (kcal/mol); Gibbs energy of reaction (kcal/mol)
Nc1ccc(C(=O)O)cc1 + methylamine (CN) ⇌ CNC(=O)c1ccc(N)cc1 + water (O): condensation of the acid with methylamine; -4.8; -4.1
Nc1ccc(C(=O)O)cc1 + nitric acid (O[N+](=O)[O-]) ⇌ Nc1ccc(C(=O)O)cc1[N+](=O)[O-] + water (O): nitration of the aromatic ring with nitric acid; -31.4; -30.3
Nc1ccc(C(=O)O)cc1 + methane (C) ⇌ Cc1ccc(N)cc1 + formic acid (O=CO): exchange of groups with methane; 12.4; 9.6
Nc1ccc(C(=O)O)cc1 + nitric acid (O[N+](=O)[O-]) ⇌ Nc1ccc(C(=O)O)c([N+](=O)[O-])c1 + water (O): nitration of the aromatic ring with nitric acid; -22.5; -21.1
Nc1ccc(C(=O)O)cc1 + chlorine (ClCl) ⇌ Nc1ccc(C(=O)O)cc1Cl + hydrogen chloride (Cl): chlorination of the aromatic ring; -30.0; -29.4
Nc1ccc(C(=O)O)cc1 + methanol (CO) ⇌ COC(=O)c1ccc(N)cc1 + water (O): esterification with methanol; -4.7; -3.5
Nc1ccc(C(=O)O)cc1 ⇌ aniline (Nc1ccccc1) + carbon dioxide (O=C=O): loss of carbon dioxide; -2.2; -12.9
Nc1ccc(C(=O)O)cc1 + chlorine (ClCl) ⇌ Nc1ccc(C(=O)O)c(Cl)c1 + hydrogen chloride (Cl): chlorination of the aromatic ring; -24.1; -23.5